Computed forces (±0.009 eV/Å), one bond to hydrogen stretched or pressed. Atoms in the order of the SMILES, hydrogens last

| molecule | bond | relaxed length (Å) | length (Å) | force on H, away from its neighbour (eV/Å) | energy above the relaxed shape (eV) |
| --- | --- | --- | --- | --- | --- |
| CS[C@@H]1CC[C@H]([N+](=O)[O-])C1=O | C6–H20 | 1.088 | 1.305 | -3.984 | 0.530 |
| C=C[C@@H](N/C=C/SC)[N+](=O)[O-] | C8–H20 | 1.087 | 1.000 | 3.725 | 0.148 |
| C=C/C=C(/C(=O)C(F)(F)F)C(C)(C)C | C13–H23 | 1.090 | 1.418 | -4.474 | 0.994 |